Geometry (computed, gas phase, Å, at the energy minimum):

13
C7H4BrN
H 1.5853 2.0036 -3.6373
C 0.5986 -0.0887 1.6400
Br 1.6365 0.1137 3.2104
H -0.8809 -1.2882 2.6442
C -0.8598 -0.3607 -0.6141
N 1.0567 0.4995 0.5572
C 1.2249 1.5330 -2.7565
C -1.3129 -0.9684 0.5495
H -1.4036 -0.4375 -1.5429
C 0.3293 0.3636 -0.5666
C -0.5742 -0.8370 1.7142
C 0.8309 1.0055 -1.7464
H -2.2306 -1.5385 0.5483
SMILES: C#Cc1cccc(Br)n1

15
C9H5N
H 1.4395 2.3129 -0.2073
H 2.8682 0.4391 0.6392
C -0.1023 -1.1288 0.2576
H -2.4170 3.8373 -1.5979
C -0.7230 -2.4131 0.4179
H -1.6572 -4.4608 0.6894
C 1.0403 1.3210 -0.0611
C 1.8255 0.2795 0.4069
C -0.3035 1.0667 -0.3473
N -0.8755 -0.1340 -0.1948
C 1.2500 -0.9704 0.5714
C -1.1396 2.1280 -0.8322
C -1.8115 3.0430 -1.2387
C -1.2111 -3.5058 0.5648
H 1.8172 -1.8148 0.9320
SMILES: C#Cc1cccc(C#C)n1

19
C9H7NO2
C 1.4401 0.0874 2.1563
H 2.6583 0.4063 0.3919
C 0.0053 0.2484 -3.6931
C 0.8628 0.2456 -1.5411
H -4.3359 -0.8908 2.7789
H -0.9635 0.1172 -4.1597
H 0.7051 -0.5099 -4.0340
C -2.2219 -0.4989 2.0592
O -0.2284 0.1126 -2.2872
C -3.3425 -0.7071 2.4528
C 0.5938 0.1018 -0.0723
N -0.6583 -0.1279 0.3207
C 0.1458 -0.1519 2.5886
O 1.9671 0.4600 -1.9815
C -0.8727 -0.2519 1.6359
H 2.2495 0.1702 2.8667
H -0.0913 -0.2618 3.6360
C 1.6756 0.2187 0.7957
H 0.4111 1.2321 -3.9141
SMILES: C#Cc1cccc(C(=O)OC)n1

17
C9H7N
H -2.5084 -0.0305 1.5627
H 2.8225 -1.5730 3.6243
C 1.7781 -0.8322 1.7531
C -0.0886 0.5243 -1.6971
C 1.2801 0.3039 -1.7379
C -0.7820 0.2846 -0.5087
H -0.6225 0.8780 -2.5677
H -4.0330 0.5004 0.6426
H 1.8400 0.4818 -2.6448
C 1.1462 -0.3627 0.5514
C -2.2329 0.5132 -0.4464
H 2.9801 -0.3375 -0.5702
C -2.9692 0.3162 0.6493
C 1.9178 -0.1489 -0.5951
N -0.1719 -0.1530 0.6008
H -2.6973 0.8620 -1.3605
C 2.3411 -1.2264 2.7441
SMILES: C#Cc1cccc(C=C)n1